# Bond lengths and angles (computed, gas phase, atoms numbered as in the SMILES, hydrogens last)

## S=C(NC1CCC1)NC1CCC1

bond: length (Å)
S1=C2: 1.670
C2-N3: 1.354
N3-C4: 1.437
C4-C5: 1.536
C5-C6: 1.545
C6-C7: 1.544
C2-N8: 1.353
N8-C9: 1.440
C9-C10: 1.543
C10-C11: 1.546
C11-C12: 1.547
C7-C4: 1.552
C12-C9: 1.536

angle: value (degrees)
S1-C2-N3: 121.2
S1-C2-N8: 123.7
N3-C2-N8: 115.1
C2-N3-C4: 125.9
N3-C4-C5: 115.9
N3-C4-C7: 120.2
C5-C4-C7: 88.3
C4-C5-C6: 88.2
C5-C6-C7: 88.2
C6-C7-C4: 87.6
C2-N8-C9: 123.1
N8-C9-C10: 120.3
N8-C9-C12: 116.5
C10-C9-C12: 88.8

## S=C(NCCl)NC1CC1

bond: length (Å)
S1=C2: 1.654
C2-N3: 1.373
N3-C4: 1.403
C4-Cl5: 1.833
C2-N6: 1.355
N6-C7: 1.431
C7-C8: 1.497
C8-C9: 1.506
C9-C7: 1.494

angle: value (degrees)
S1-C2-N3: 120.7
S1-C2-N6: 124.8
N3-C2-N6: 114.5
C2-N3-C4: 125.4
N3-C4-Cl5: 114.1
C2-N6-C7: 121.0
N6-C7-C8: 116.5
N6-C7-C9: 117.9
C8-C7-C9: 60.5
C7-C8-C9: 59.6
C8-C9-C7: 59.9

## S=C(NCCl)Nc1ccncc1

bond: length (Å)
S1=C2: 1.652
C2-N3: 1.363
N3-C4: 1.420
C4-Cl5: 1.801
C2-N6: 1.369
N6-C7: 1.400
C7:C8: 1.394
C8:C9: 1.390
C9:N10: 1.333
N10:C11: 1.336
C11:C12: 1.386
C12:C7: 1.395

angle: value (degrees)
S1-C2-N3: 124.4
S1-C2-N6: 120.1
N3-C2-N6: 115.5
C2-N3-C4: 121.8
N3-C4-Cl5: 112.6
C2-N6-C7: 130.3
N6-C7-C8: 123.6
N6-C7-C12: 118.6
C8-C7-C12: 117.7
C7-C8-C9: 118.4
C8-C9-N10: 124.6
C9-N10-C11: 116.3
N10-C11-C12: 124.1
C11-C12-C7: 118.9

## S=C(NCc1ccccc1)NC1CC1

bond: length (Å)
S1=C2: 1.671
C2-N3: 1.348
N3-C4: 1.451
C4-C5: 1.507
C5:C6: 1.397
C6:C7: 1.388
C7:C8: 1.393
C8:C9: 1.388
C9:C10: 1.393
C2-N11: 1.361
N11-C12: 1.425
C12-C13: 1.510
C13-C14: 1.501
C10:C5: 1.391
C14-C12: 1.496

angle: value (degrees)
S1-C2-N3: 124.9
S1-C2-N11: 120.2
N3-C2-N11: 114.9
C2-N3-C4: 124.2
N3-C4-C5: 112.4
C4-C5-C6: 120.1
C4-C5-C10: 120.7
C6-C5-C10: 119.2
C5-C6-C7: 120.2
C6-C7-C8: 120.3
C7-C8-C9: 119.8
C8-C9-C10: 119.9
C9-C10-C5: 120.6
C2-N11-C12: 124.9